# Geometry, computed (gas phase, Å, at the energy minimum)

## CC[C@H](C)OC(=O)CC1CCC1, C10H18O2

30
CC[C@H](C)OC(=O)CC1CCC1 C10H18O2
C 0.2673 -0.4493 -3.7644
C -1.0767 -1.1186 -4.1279
C -1.4102 -1.1533 -2.6199
C -0.7367 -0.9359 2.9279
O 0.5489 0.0890 1.1616
H -0.8098 1.1209 2.3120
H 2.4516 2.4262 3.6138
H 1.7990 0.0204 3.4258
H 0.9907 -1.0659 -1.0783
H -1.5098 -1.2496 2.2303
H 1.3302 0.6400 -1.2436
O -1.4202 0.4750 0.1394
H -0.8381 0.9313 -2.4946
H 0.9223 2.9101 2.8850
C 1.0404 0.8038 3.3670
H 0.6449 0.3392 -4.4121
H -2.4289 -0.9461 -2.3052
C 1.6685 2.1163 2.9242
H 1.0491 -1.1967 -3.6194
C 0.5166 -0.0869 -1.1813
H -1.0778 -2.0890 -2.1665
H -1.1974 -0.7686 3.9009
C -0.0677 0.3337 2.4482
H 0.6150 0.9101 4.3671
H 2.1090 2.0190 1.9340
C -0.3571 -0.0437 -2.4109
H 0.0009 -1.7323 3.0262
H -1.7293 -0.4278 -4.6593
C -0.2496 0.1914 0.0858
H -1.0452 -2.0628 -4.6660

Rotational constants (GHz): 2.257, 0.385, 0.353

## C=CCC=C=CCOC(C)=O, C9H12O2

23
C=CCC=C=CCOC(C)=O C9H12O2
O -0.5895 -1.6058 1.1773
C -1.2067 0.2157 -1.8746
H -1.0448 -0.7411 -1.3913
C -1.2451 0.2943 -3.2039
H -2.1108 1.1686 -0.1942
H 0.7333 2.1347 -0.8931
C 0.1655 1.5267 0.9997
C 0.9026 -0.0655 2.7448
H -1.1179 -0.5807 -3.8246
C 0.3707 1.2553 2.2610
H 1.7180 0.0909 3.4469
C 1.2847 -2.2110 -0.2044
H 1.5220 -1.4530 -0.9502
H -1.7061 2.2569 -1.5260
O 1.4656 -0.8386 1.6856
H 0.1118 -0.6366 3.2310
C 0.5896 -1.5438 0.9430
H 0.1489 1.9928 3.0237
H 0.6273 -2.9548 -0.6409
H -1.4132 1.2392 -3.7048
H 2.2164 -2.6637 0.1234
C -1.3636 1.3917 -0.9555
C -0.0583 1.7277 -0.2730

Rotational constants (GHz): 1.512, 0.796, 0.592

## CP(C)C[C@H](O)[C@@H](O)C(=O)O, C6H13O4P

24
CP(C)C[C@H](O)[C@@H](O)C(=O)O C6H13O4P
H -2.3746 -1.2523 1.2729
H 2.5013 0.7550 -1.4652
C -0.2774 -0.6976 2.1996
H 0.9869 -1.4153 0.6599
O -2.6789 -0.5404 1.8673
C -0.0392 1.5603 -2.6283
H -0.9871 -1.9602 -0.6509
C -1.6076 0.0131 2.4287
O -0.9893 -1.9297 0.3139
H 0.6484 1.0185 0.2410
O -1.6701 1.0113 3.0983
H -1.0980 1.8082 -2.5709
H 0.2506 1.5573 -3.6780
H 2.4295 -1.0156 -1.3638
H -0.3383 -1.6679 2.7063
H 0.3333 0.7975 3.2017
C -0.0093 -0.9687 0.7192
H -1.0698 0.7225 -0.0706
C 2.0778 -0.1441 -1.9147
H 0.5358 2.3236 -2.1027
C -0.0684 0.2863 -0.1362
H 2.4354 -0.2341 -2.9396
O 0.7637 0.0731 2.7259
P 0.2453 -0.1009 -1.9138

Rotational constants (GHz): 1.567, 0.510, 0.496

## Cc1ccc([C@H]2C=C([S@](C)=O)C2)cc1, C12H14OS

28
Cc1ccc([C@H]2C=C([S@](C)=O)C2)cc1 C12H14OS
H -1.5619 2.1762 -0.0029
H 4.9864 0.9288 -0.6182
H -2.8098 0.7378 1.5277
C -2.1074 0.2114 0.8828
C -1.9635 0.3997 -1.2182
C 0.8809 -0.1731 -0.3244
C 3.0309 0.7863 0.2542
S -3.9408 -1.5470 -0.7577
O -3.9258 -1.7480 -2.2238
H 4.9292 1.3566 1.0877
H -2.1414 -3.0853 -0.5334
H -1.9086 0.4779 -2.2935
C 0.2272 1.0128 0.0143
H 4.8335 -0.3356 0.5948
C 4.5270 0.6771 0.3386
H -2.9364 -2.7544 1.0445
H 0.3046 -1.0134 -0.6917
H -3.7283 -3.8176 -0.1513
H 2.9515 2.8108 0.9538
C -3.0888 -2.9491 -0.0161
C 0.9943 2.0797 0.4749
C -2.6808 -0.3727 -0.3923
H 0.5068 3.0092 0.7412
H -1.4963 -0.4695 1.4740
H 2.7472 -1.2114 -0.4734
C -1.2654 1.1291 -0.0829
C 2.3759 1.9672 0.5946
C 2.2597 -0.2833 -0.2032

Rotational constants (GHz): 1.690, 0.258, 0.242